Calculated deprotonation enthalpies of CC(=O)OC1CC(C2CC2)OC1=O (gas phase, 298.15 K, machine-learned potential, ±2 kJ/mol)

{"ion_formed": "[CH2-]C(=O)OC1CC(C2CC2)OC1=O", "atom": "C", "deprotonation_enthalpy_kj_per_mol": 1513.4}
{"ion_formed": "CC(=O)O[C-]1CC(C2CC2)OC1=O", "atom": "C", "deprotonation_enthalpy_kj_per_mol": 1521.4}